**Calculated geometry and vibrations of C=C[C@@H]1C=C[C@H]([C@H]2CO2)C=C1, C10H12O (gas phase, Å, at the energy minimum)**

23
C=C[C@@H]1C=C[C@H]([C@H]2CO2)C=C1
C -1.486 2.266 2.835
C -1.196 1.563 1.742
C -0.069 0.567 1.647
C 0.946 1.029 0.639
C 1.296 0.332 -0.442
C 0.724 -1.010 -0.791
C 0.060 -0.952 -2.148
C 0.795 -1.268 -3.370
O -0.130 -2.205 -2.806
C -0.248 -1.500 0.240
C -0.600 -0.801 1.319
H -0.909 2.150 3.744
H -2.303 2.972 2.851
H -1.786 1.692 0.840
H 0.410 0.532 2.632
H 1.397 1.996 0.822
H 2.032 0.741 -1.125
H 1.539 -1.738 -0.886
H -0.793 -0.283 -2.217
H 1.836 -1.558 -3.294
H 0.487 -0.835 -4.312
H -0.682 -2.476 0.063
H -1.320 -1.214 2.014

Vibrational wavenumbers, cm⁻¹: 30, 67, 90, 156, 167, 265, 287, 328, 388, 403, 505, 561, 580, 589, 683, 723, 758, 855, 867, 885, 912, 937, 944, 977, 1001, 1006, 1016, 1021, 1032, 1094, 1120, 1139, 1153, 1163, 1182, 1184, 1221, 1270, 1283, 1285, 1316, 1345, 1363, 1406, 1439, 1445, 1455, 1531, 1683, 1684, 1731, 3002, 3005, 3109, 3126, 3140, 3150, 3151, 3158, 3172, 3179, 3205, 3236
Zero-point energy: 509.3 kJ/mol
Entropy at 298.15 K (vibrations below 60 cm^-1 counted as 60): 418.2 J/(mol K)
Rotational constants (GHz): 2.912, 0.570, 0.541